## Conformers (calculated, gas phase, atoms numbered as in the SMILES, hydrogens last, ±0.1 kcal/mol)

### O=C[C@@H]1C[C@@H](c2ccccc2)CCC1=O

conformer	shape	relative energy (kcal/mol)
1	O1-C2-C3-C4 2°; C4-C5-C6-C7 -117°	0.00
2	O1-C2-C3-C4 118°; C4-C5-C6-C7 62°	0.50
3	O1-C2-C3-C4 -9°; C4-C5-C6-C7 -104°	2.83
4	O1-C2-C3-C4 -2°; C4-C5-C6-C7 -80°	3.31
5	O1-C2-C3-C4 -7°; C4-C5-C6-C7 -141°	4.02

### O=C[C@@H]1CCC(=O)[C@@H](Br)C1

conformer	shape	relative energy (kcal/mol)
1	O1-C2-C3-C4 122°	0.00
2	O1-C2-C3-C4 -120°	1.30
3	O1-C2-C3-C4 125°	1.82
4	O1-C2-C3-C4 -4°	1.92
5	O1-C2-C3-C4 121°	5.57

### O=C[C@@H]1CCC(=O)[C@@H](C(=O)O)C1

conformer	shape	relative energy (kcal/mol)
1	O1-C2-C3-C4 -3°; C6-C8-C9-O10 179°; C8-C9-O11-H20 1°; hydrogen bond O11-H···O7 1.70 Å	0.00
2	O1-C2-C3-C4 127°; C6-C8-C9-O10 98°; C8-C9-O11-H20 176°	0.56
3	O1-C2-C3-C4 -3°; C6-C8-C9-O10 100°; C8-C9-O11-H20 176°	0.70
4	O1-C2-C3-C4 0°; C6-C8-C9-O10 134°; C8-C9-O11-H20 -178°	1.02
5	O1-C2-C3-C4 129°; C6-C8-C9-O10 -97°; C8-C9-O11-H20 -176°	1.77

### O=C[C@@H]1CCC(=O)[C@H](C(=O)O)C1

conformer	shape	relative energy (kcal/mol)
1	O1-C2-C3-C4 0°; C6-C8-C9-O10 -177°; C8-C9-O11-H20 -3°; hydrogen bond O11-H···O7 1.71 Å	0.00
2	O1-C2-C3-C4 -3°; C6-C8-C9-O10 -143°; C8-C9-O11-H20 179°	0.24
3	O1-C2-C3-C4 -2°; C6-C8-C9-O10 -98°; C8-C9-O11-H20 -176°	0.46
4	O1-C2-C3-C4 117°; C6-C8-C9-O10 176°; C8-C9-O11-H20 2°; hydrogen bond O11-H···O7 1.72 Å	0.69
5	O1-C2-C3-C4 140°; C6-C8-C9-O10 -13°; C8-C9-O11-H20 176°	1.20

### O=C[C@@H]1CCC(=O)[C@@H](C(F)(F)F)C1

conformer	shape	relative energy (kcal/mol)
1	O1-C2-C3-C4 125°; C6-C8-C9-F10 -179°	0.00
2	O1-C2-C3-C4 -3°; C6-C8-C9-F10 -58°	0.25
3	O1-C2-C3-C4 1°; C6-C8-C9-F10 64°	0.85
4	O1-C2-C3-C4 121°; C6-C8-C9-F10 -63°	3.53
5	O1-C2-C3-C4 9°; C6-C8-C9-F10 -63°	3.56

### O=C[C@@H]1CCC(=O)[C@H](C2CC2)C1

conformer	shape	relative energy (kcal/mol)
1	O1-C2-C3-C4 1°; C6-C8-C9-C10 88°	0.00
2	O1-C2-C3-C4 -1°; C6-C8-C9-C10 -171°	1.62
3	O1-C2-C3-C4 0°; C6-C8-C9-C10 -40°	1.87
4	O1-C2-C3-C4 0°; C6-C8-C9-C10 87°	3.24
5	O1-C2-C3-C4 -129°; C6-C8-C9-C10 158°	4.47